Isomers (computed, isolated molecules, 298.15 K)

C13H13FO (±0.2 kcal/mol)

isomer: relative enthalpy (kcal/mol)
O=C(/C=C/C1CC1)Cc1ccc(F)cc1: 0.0
O=C(/C=C\C1CC1)Cc1ccc(F)cc1: 1.6

C8H8N2O3 (±0.2 kcal/mol)

O=[N+]([O-])c1ccc([C@@H]2C[N@@]2O)cc1: 0.0
O=[N+]([O-])c1ccc([C@@H]2C[N@]2O)cc1: 2.8

C14H19N6P (±0.9 kcal/mol)

CP(C)[C@@H](Cc1ccncn1)c1nnc2c(n1)NCCC2: 0.0
C[P@@](C/N=C/C1CNCNC1)c1cccc2ncnnc12: 36.2

C5H6BrNO3 (±0.2 kcal/mol)

C=C(CO/C=C\Br)[N+](=O)[O-]: 0.0
C=C(CO/C=C/Br)[N+](=O)[O-]: 0.4

C15H24N4S2 (±0.3 kcal/mol)

CC(C)[C@@]12CCSC[C@@H]1CC[C@@H](/N=C/c1nnns1)CC2: 0.0
CC(C)[C@@]12CCSC[C@@H]1CC[C@H](/N=C/c1nnns1)CC2: 1.3
CC(C)[C@@]12CCSC[C@H]1CC[C@@H](/N=C/c1nnns1)CC2: 4.6
CC(C)[C@@]12CCSC[C@H]1CC[C@@H](/N=C\c1nnns1)CC2: 10.0

C13H14N2O2 (±0.3 kcal/mol)

N#Cc1ccc([C@H]2CC[C@H]([N+](=O)[O-])CC2)cc1: 0.0
N#Cc1ccc([C@H]2CC[C@@H]([N+](=O)[O-])CC2)cc1: 1.2

C5H8ClFO (±0.18 kcal/mol)

FCC[C@@H](Cl)[C@@H]1CO1: 0.0
FCC[C@@H](Cl)[C@H]1CO1: 0.9

C16H15NO (±0.3 kcal/mol)

Nc1ccc([C@@H](C=O)/C=C/c2ccccc2)cc1: 0.0
Nc1ccc([C@@H](C=O)/C=C\c2ccccc2)cc1: 1.5